Computed geometry (gas phase, Å, at the energy minimum)

28
C12H9F2N3O2
H 1.65 -2.97 -0.16
C 0.83 1.10 1.42
N -0.31 -2.06 0.01
O 2.08 0.91 0.89
C -0.13 1.19 0.46
N 1.15 0.86 -3.09
H -1.80 1.65 1.70
H -0.79 1.15 -2.47
C -1.60 1.37 0.66
O -0.16 -1.92 2.21
C 2.44 0.71 -2.72
H 3.94 0.58 -1.17
N 1.03 -2.50 1.77
H -1.95 2.19 0.04
C -2.43 0.13 0.30
C 0.88 -2.56 0.48
C -0.87 -1.69 1.11
H -3.50 0.37 0.36
C 2.90 0.70 -1.41
H -2.21 -0.22 -0.71
F -3.17 -1.98 0.99
H 3.14 0.57 -3.53
C 1.92 0.88 -0.45
C 0.24 1.03 -2.14
F -2.40 -0.64 2.53
H 0.78 1.14 2.49
C 0.57 1.04 -0.79
C -2.23 -1.03 1.24

Structure: FC(F)(CCc1coc2ccncc12)c1ncno1